# Computed bond dissociation enthalpy by substituent (gas phase, 298.15 K, ±0.02 eV)

substituent	molecule	product	bond dissociation enthalpy (eV)
phenyl	CN(Cc1ccccc1)C(=O)CC(F)(F)F	C[N]C(=O)CC(F)(F)F + [CH2]c1ccccc1	3.386
dimethylamino	CN(C)CN(C)C(=O)CC(F)(F)F	[CH2]N(C)C + C[N]C(=O)CC(F)(F)F	3.658
carboxy	CN(CC(=O)O)C(=O)CC(F)(F)F	C[N]C(=O)CC(F)(F)F + [CH2]C(=O)O	3.690
acetamido	CC(=O)NCN(C)C(=O)CC(F)(F)F	[CH2]NC(C)=O + C[N]C(=O)CC(F)(F)F	3.798
carbamoyl	CN(CC(N)=O)C(=O)CC(F)(F)F	C[N]C(=O)CC(F)(F)F + [CH2]C(N)=O	3.818
H	CN(C)C(=O)CC(F)(F)F	[CH3] + C[N]C(=O)CC(F)(F)F	3.834
tert-butyl	CN(CC(C)(C)C)C(=O)CC(F)(F)F	C[N]C(=O)CC(F)(F)F + [CH2]C(C)(C)C	3.916
hydroxy	CN(CO)C(=O)CC(F)(F)F	C[N]C(=O)CC(F)(F)F + [CH2]O	3.960